# Proton affinities, calculated (isolated molecules, 298.15 K, ±2 kJ/mol)

## Cc1ncc(Br)nn1

ion formed: atom; proton affinity (kJ/mol)
Cc1ncc(Br)n[nH+]1: N; 881
Cc1ncc(Br)[nH+]n1: N; 865
Cc1nnc(Br)c[nH+]1: N; 833

## N#Cc1ccc(CCC=O)cc1

[NH+]#Cc1ccc(CCC=O)cc1: N; 829
N#Cc1ccc(CCC=[OH+])cc1: O; 790